Computed bonds broken and formed (gas phase, 298.15 K, bond dissociation enthalpies in kJ/mol, ±3 kJ/mol)

C#CCC(=O)c1cccc(SC)c1 + CCl -> CSc1cccc(C)c1 + C#CCC(=O)Cl: ΔH -13.5 kJ/mol
  broken: C-C in C#CCC(=O)c1cccc(SC)c1 414.3, C-Cl in CCl 349.7
  formed: C-C in CSc1cccc(C)c1 427.2, C-Cl in C#CCC(=O)Cl 350.3

C=CCC1CCC1Cc1ccccc1 + S -> C=CS + CC1CCC1Cc1ccccc1: ΔH 17.2 kJ/mol
  broken: C-C in C=CCC1CCC1Cc1ccccc1 418.5, S-H in S 380.5
  formed: C-S in C=CS 360.7, C-H in CC1CCC1Cc1ccccc1 421.1

C(=CCc1ccccc1)CCc1ccccc1 + [H][H] -> CC=CCc1ccccc1 + Cc1ccccc1: ΔH -33.1 kJ/mol
  broken: C-C in C(=CCc1ccccc1)CCc1ccccc1 271.7, H-H in [H][H] 435.4
  formed: C-H in CC=CCc1ccccc1 365.5, C-H in Cc1ccccc1 374.7

COc1ccc2ccc(Cl)cc2n1 + ClCl -> ClCOc1ccc2ccc(Cl)cc2n1 + Cl: ΔH -121.1 kJ/mol
  broken: C-H in COc1ccc2ccc(Cl)cc2n1 412.9, Cl-Cl in ClCl 242.0
  formed: C-Cl in ClCOc1ccc2ccc(Cl)cc2n1 344.9, H-Cl in Cl 431.1

COC[SiH2]C1CO1 + C -> CC1CO1 + COC[SiH3]: ΔH 25.0 kJ/mol
  broken: C-Si in COC[SiH2]C1CO1 379.7, C-H in C 438.0
  formed: C-C in CC1CO1 404.7, Si-H in COC[SiH3] 388.0